**Computed enthalpies of isomers of C9H15NO (gas phase, 298.15 K, machine-learned potential, ±0.9 kJ/mol)**

| isomer | relative enthalpy (kJ/mol) |
| --- | --- |
| C=CC(C=C)O/C=C\N(C)C | 0.7 |
| C=CC(C=C)O/C=C/N(C)C | 0.0 |